# Reaction thermochemistry (computed, isolated molecules, 298.15 K, ±1.2 kcal/mol)

reaction,type,reaction enthalpy (kcal/mol),Gibbs energy of reaction (kcal/mol)
OB(O)c1nc2nnccc2cc1C=NOCOC(F)(F)F + O[N+](=O)[O-] ⇌ O=[N+]([O-])c1c(C=NOCOC(F)(F)F)c(B(O)O)nc2nnccc12 + O,nitration of the aromatic ring with nitric acid,-14.9,-13.4
OB(O)c1nc2nnccc2cc1C=NOCOC(F)(F)F + C ⇌ C=NOCOC(F)(F)F + Cc1cc2ccnnc2nc1B(O)O,exchange of groups with methane,6.3,2.9
OB(O)c1nc2nnccc2cc1C=NOCOC(F)(F)F + O[N+](=O)[O-] ⇌ O=[N+]([O-])c1cc2cc(C=NOCOC(F)(F)F)c(B(O)O)nc2nn1 + O,nitration of the aromatic ring with nitric acid,-24.8,-23.3
OB(O)c1nc2nnccc2cc1C=NOCOC(F)(F)F + ClCl ⇌ OB(O)c1nc2nnccc2cc1C=NOC(Cl)OC(F)(F)F + Cl,chlorination of a saturated carbon,-26.7,-26.1